## Calculated conformers of COC(=O)[C@@H](O)[C@@H](NO)c1cccnc1 (isolated molecules, atoms numbered as in the SMILES, hydrogens last, ±0.1 kcal/mol)

conformer: shape | energy above the lowest (kcal/mol)
1: C1-O2-C3-O4 -2°; O2-C3-C5-O6 178°; C3-C5-O6-H20 5°; C3-C5-C7-N8 -175°; C5-C7-N8-O9 -58°; hydrogen bond O6-H···O4 2.05 Å | 0.00
2: C1-O2-C3-O4 -3°; O2-C3-C5-O6 149°; C3-C5-O6-H20 70°; C3-C5-C7-N8 -37°; C5-C7-N8-O9 -60°; hydrogen bond O6-H···O9 2.10 Å; hydrogen bond O9-H···O4 2.14 Å | 0.45
3: C1-O2-C3-O4 3°; O2-C3-C5-O6 -14°; C3-C5-O6-H20 25°; C3-C5-C7-N8 178°; C5-C7-N8-O9 -60° | 1.28
4: C1-O2-C3-O4 0°; O2-C3-C5-O6 171°; C3-C5-O6-H20 8°; C3-C5-C7-N8 74°; C5-C7-N8-O9 -166°; hydrogen bond O6-H···O4 2.03 Å | 2.54